Electron affinities of radicals, calculated (isolated molecules, 298.15 K, ±0.5 kcal/mol)

radical: anion; electron affinity (kcal/mol)
- CCCN(C)C(=O)[CH]O: CCCN(C)C(=O)[CH-]O; 25.2
- [C]#CN1CCC(C)CC1: [C-]#CN1CCC(C)CC1; 44.6
- C=C(C)[CH]S(C)(=O)=O: C=C(C)[CH-]S(C)(=O)=O; 47.4
- [CH2]S(=O)(=O)CC(=C)C: C=C(C)CS([CH2-])(=O)=O; 53.1
- CN(C)CSCC[O]: CN(C)CSCC[O-]; 53.6
- N#Cc1cc([NH])[nH]n1: N#Cc1cc([NH-])[nH]n1; 54.2
- CCCN(C)C(=O)C[O]: CCCN(C)C(=O)C[O-]; 55.0
- NC(=S)[CH]C=O: NC(=S)[CH-]C=O; 69.6
- N#CC1=N[N]C(N)=C1: N#Cc1cc(N)[n-]n1; 70.3
- [NH]C(=S)CC=O: [NH-]C(=S)CC=O; 73.6
- O=C[CH]C(O)=C[N+](=O)[O-]: O=C[CH-]C(O)=C[N+](=O)[O-]; 80.3
- [O]C(=C[N+](=O)[O-])CC=O: O=CCC([O-])=C[N+](=O)[O-]; 85.2